**Bond strengths (computed, gas phase, 298.15 K, some bonds left out, ±0.5 kcal/mol)**

CSCNC(=O)C(N)O:

{"bond": "C-S", "radicals_formed": "[CH3] + NC(O)C(=O)NC[S]", "bond_dissociation_enthalpy_kcal_per_mol": 75.2}
{"bond": "C-S", "radicals_formed": "C[S] + [CH2]NC(=O)C(N)O", "bond_dissociation_enthalpy_kcal_per_mol": 67.2}
{"bond": "C-N", "radicals_formed": "[CH2]SC + [NH]C(=O)C(N)O", "bond_dissociation_enthalpy_kcal_per_mol": 93.2}
{"bond": "C-N", "radicals_formed": "CSC[NH] + NC(O)[C]=O", "bond_dissociation_enthalpy_kcal_per_mol": 103.4}
{"bond": "C-C", "radicals_formed": "CSCN[C]=O + N[CH]O", "bond_dissociation_enthalpy_kcal_per_mol": 87.7}
{"bond": "C-N", "radicals_formed": "CSCNC(=O)[CH]O + [NH2]", "bond_dissociation_enthalpy_kcal_per_mol": 79.8}
{"bond": "C-O", "radicals_formed": "CSCNC(=O)[CH]N + [OH]", "bond_dissociation_enthalpy_kcal_per_mol": 85.5}
{"bond": "C-H", "radicals_formed": "[CH2]SCNC(=O)C(N)O + [H]", "bond_dissociation_enthalpy_kcal_per_mol": 94.4}
{"bond": "C-H", "radicals_formed": "CS[CH]NC(=O)C(N)O + [H]", "bond_dissociation_enthalpy_kcal_per_mol": 91.4}
{"bond": "N-H", "radicals_formed": "CSC[N]C(=O)C(N)O + [H]", "bond_dissociation_enthalpy_kcal_per_mol": 111.7}
{"bond": "C-H", "radicals_formed": "CSCNC(=O)[C](N)O + [H]", "bond_dissociation_enthalpy_kcal_per_mol": 85.2}
{"bond": "N-H", "radicals_formed": "CSCNC(=O)C([NH])O + [H]", "bond_dissociation_enthalpy_kcal_per_mol": 102.4}
{"bond": "O-H", "radicals_formed": "CSCNC(=O)C(N)[O] + [H]", "bond_dissociation_enthalpy_kcal_per_mol": 108.5}

CSCNC(=O)C(N)S:

{"bond": "C-S", "radicals_formed": "[CH3] + NC(S)C(=O)NC[S]", "bond_dissociation_enthalpy_kcal_per_mol": 75.4}
{"bond": "C-S", "radicals_formed": "C[S] + [CH2]NC(=O)C(N)S", "bond_dissociation_enthalpy_kcal_per_mol": 67.2}
{"bond": "C-N", "radicals_formed": "[CH2]SC + [NH]C(=O)C(N)S", "bond_dissociation_enthalpy_kcal_per_mol": 92.2}
{"bond": "C-N", "radicals_formed": "CSC[NH] + NC(S)[C]=O", "bond_dissociation_enthalpy_kcal_per_mol": 99.9}
{"bond": "C-C", "radicals_formed": "CSCN[C]=O + N[CH]S", "bond_dissociation_enthalpy_kcal_per_mol": 79.4}
{"bond": "C-N", "radicals_formed": "CSCNC(=O)[CH]S + [NH2]", "bond_dissociation_enthalpy_kcal_per_mol": 73.9}
{"bond": "C-S", "radicals_formed": "CSCNC(=O)[CH]N + [SH]", "bond_dissociation_enthalpy_kcal_per_mol": 58.3}
{"bond": "C-H", "radicals_formed": "[CH2]SCNC(=O)C(N)S + [H]", "bond_dissociation_enthalpy_kcal_per_mol": 94.6}
{"bond": "C-H", "radicals_formed": "CS[CH]NC(=O)C(N)S + [H]", "bond_dissociation_enthalpy_kcal_per_mol": 91.3}
{"bond": "N-H", "radicals_formed": "CSC[N]C(=O)C(N)S + [H]", "bond_dissociation_enthalpy_kcal_per_mol": 109.5}
{"bond": "C-H", "radicals_formed": "CSCNC(=O)[C](N)S + [H]", "bond_dissociation_enthalpy_kcal_per_mol": 82.5}
{"bond": "N-H", "radicals_formed": "CSCNC(=O)C([NH])S + [H]", "bond_dissociation_enthalpy_kcal_per_mol": 100.8}
{"bond": "S-H", "radicals_formed": "CSCNC(=O)C(N)[S] + [H]", "bond_dissociation_enthalpy_kcal_per_mol": 89.0}

CSCNC(=O)C(N)S(C)(=O)=O:

{"bond": "C-S", "radicals_formed": "[CH3] + CS(=O)(=O)C(N)C(=O)NC[S]", "bond_dissociation_enthalpy_kcal_per_mol": 74.8}
{"bond": "C-S", "radicals_formed": "C[S] + [CH2]NC(=O)C(N)S(C)(=O)=O", "bond_dissociation_enthalpy_kcal_per_mol": 68.1}
{"bond": "C-N", "radicals_formed": "[CH2]SC + CS(=O)(=O)C(N)C([NH])=O", "bond_dissociation_enthalpy_kcal_per_mol": 93.2}
{"bond": "C-N", "radicals_formed": "CSC[NH] + CS(=O)(=O)C(N)[C]=O", "bond_dissociation_enthalpy_kcal_per_mol": 103.6}
{"bond": "C-C", "radicals_formed": "CSCN[C]=O + CS(=O)(=O)[CH]N", "bond_dissociation_enthalpy_kcal_per_mol": 80.3}
{"bond": "C-N", "radicals_formed": "CSCNC(=O)[CH]S(C)(=O)=O + [NH2]", "bond_dissociation_enthalpy_kcal_per_mol": 89.4}
{"bond": "C-S", "radicals_formed": "CSCNC(=O)[CH]N + C[S](=O)=O", "bond_dissociation_enthalpy_kcal_per_mol": 56.4}
{"bond": "C-H", "radicals_formed": "[CH2]SCNC(=O)C(N)S(C)(=O)=O + [H]", "bond_dissociation_enthalpy_kcal_per_mol": 94.7}
{"bond": "C-H", "radicals_formed": "CS[CH]NC(=O)C(N)S(C)(=O)=O + [H]", "bond_dissociation_enthalpy_kcal_per_mol": 92.2}
{"bond": "N-H", "radicals_formed": "CSC[N]C(=O)C(N)S(C)(=O)=O + [H]", "bond_dissociation_enthalpy_kcal_per_mol": 109.7}
{"bond": "C-H", "radicals_formed": "CSCNC(=O)[C](N)S(C)(=O)=O + [H]", "bond_dissociation_enthalpy_kcal_per_mol": 82.8}
{"bond": "N-H", "radicals_formed": "CSCNC(=O)C([NH])S(C)(=O)=O + [H]", "bond_dissociation_enthalpy_kcal_per_mol": 102.4}
{"bond": "C-H", "radicals_formed": "[CH2]S(=O)(=O)C(N)C(=O)NCSC + [H]", "bond_dissociation_enthalpy_kcal_per_mol": 104.1}

CSCNC(=O)C(N)SC:

{"bond": "C-S", "radicals_formed": "[CH3] + CSC(N)C(=O)NC[S]", "bond_dissociation_enthalpy_kcal_per_mol": 75.1}
{"bond": "C-S", "radicals_formed": "C[S] + [CH2]NC(=O)C(N)SC", "bond_dissociation_enthalpy_kcal_per_mol": 68.2}
{"bond": "C-N", "radicals_formed": "[CH2]SC + CSC(N)C([NH])=O", "bond_dissociation_enthalpy_kcal_per_mol": 90.2}
{"bond": "C-N", "radicals_formed": "CSC[NH] + CSC(N)[C]=O", "bond_dissociation_enthalpy_kcal_per_mol": 99.8}
{"bond": "C-C", "radicals_formed": "CSCN[C]=O + CS[CH]N", "bond_dissociation_enthalpy_kcal_per_mol": 80.1}
{"bond": "C-N", "radicals_formed": "CS[CH]C(=O)NCSC + [NH2]", "bond_dissociation_enthalpy_kcal_per_mol": 77.0}
{"bond": "C-S", "radicals_formed": "CSCNC(=O)[CH]N + C[S]", "bond_dissociation_enthalpy_kcal_per_mol": 57.3}
{"bond": "C-S", "radicals_formed": "CSCNC(=O)C(N)[S] + [CH3]", "bond_dissociation_enthalpy_kcal_per_mol": 76.3}
{"bond": "C-H", "radicals_formed": "[CH2]SCNC(=O)C(N)SC + [H]", "bond_dissociation_enthalpy_kcal_per_mol": 95.0}
{"bond": "C-H", "radicals_formed": "CS[CH]NC(=O)C(N)SC + [H]", "bond_dissociation_enthalpy_kcal_per_mol": 91.9}
{"bond": "N-H", "radicals_formed": "CSC[N]C(=O)C(N)SC + [H]", "bond_dissociation_enthalpy_kcal_per_mol": 107.8}
{"bond": "C-H", "radicals_formed": "CSCNC(=O)[C](N)SC + [H]", "bond_dissociation_enthalpy_kcal_per_mol": 79.4}
{"bond": "N-H", "radicals_formed": "CSCNC(=O)C([NH])SC + [H]", "bond_dissociation_enthalpy_kcal_per_mol": 101.4}
{"bond": "C-H", "radicals_formed": "[CH2]SC(N)C(=O)NCSC + [H]", "bond_dissociation_enthalpy_kcal_per_mol": 94.5}